Calculated bond dissociation enthalpies (gas phase, 298.15 K, ±2 kJ/mol)

C=CCNC(=O)NCBr:

bond  radicals formed                           bond dissociation enthalpy (kJ/mol)
C-H   [CH]=CCNC(=O)NCBr + [H] (hydrogen atom)   467.0
C-H   C=[C]CNC(=O)NCBr + [H] (hydrogen atom)    459.2
N-H   C=CCNC(=O)[N]CBr + [H] (hydrogen atom)    434.4
N-H   C=CC[N]C(=O)NCBr + [H] (hydrogen atom)    433.0
C-N   C=CC[NH] + O=[C]NCBr                      405.9
C-H   C=CCNC(=O)N[CH]Br + [H] (hydrogen atom)   404.9
C-N   C=CCN[C]=O + [NH]CBr                      397.4
C-C   [CH]=C (vinyl radical) + [CH2]NC(=O)NCBr  396.9
C-N   C=CCNC([NH])=O + [CH2]Br                  384.1
C-H   C=C[CH]NC(=O)NCBr + [H] (hydrogen atom)   334.6
C-N   [CH2]C=C (allyl radical) + [NH]C(=O)NCBr  324.6
C-Br  [CH2]NC(=O)NCC=C + [Br] (bromine atom)    278.3

Nc1nccc(F)n1:

bond  radicals formed                        bond dissociation enthalpy (kJ/mol)
C-F   Nc1n[c]ccn1 + [F] (fluorine atom)      529.7
C-H   Nc1nc[c]c(F)n1 + [H] (hydrogen atom)   493.0
C-N   [NH2] (amino radical) + Fc1ccn[c]n1    472.4
C-H   Nc1n[c]cc(F)n1 + [H] (hydrogen atom)   451.3
N-H   [NH]c1nccc(F)n1 + [H] (hydrogen atom)  439.9

Oc1cccc(C2CC2)n1:

bond  radicals formed                              bond dissociation enthalpy (kJ/mol)
C-H   Oc1[c]ccc(C2CC2)n1 + [H] (hydrogen atom)     482.4
C-O   [OH] (hydroxyl radical) + [c]1cccc(C2CC2)n1  480.1
C-H   Oc1cc[c]c(C2CC2)n1 + [H] (hydrogen atom)     476.1
C-H   Oc1c[c]cc(C2CC2)n1 + [H] (hydrogen atom)     463.1
C-C   Oc1ccc[c]n1 + [CH]1CC1                       461.4
C-H   Oc1cccc(C2[CH]C2)n1 + [H] (hydrogen atom)    456.1
C-H   Oc1cccc([C]2CC2)n1 + [H] (hydrogen atom)     413.8
O-H   [O]c1cccc(C2CC2)n1 + [H] (hydrogen atom)     392.3